Calculated forces (eV/Å, ±0.009) and positions (Å), distorted molecules. Atoms in the order of the SMILES, hydrogens last

## C1O[C@H]1[C@H]1CO1

Energy above the relaxed shape: 0.70 eV

Forces:
C1 -1.53 1.30 -0.11
O2 0.68 0.15 -1.32
C3 -2.77 0.60 1.76
C4 0.38 -0.73 -0.81
C5 -4.32 2.93 -2.94
O6 2.14 -0.25 1.89
H7 -0.06 0.07 0.17
H8 1.52 -1.40 0.24
H9 1.89 -0.01 0.22
H10 0.00 0.40 -0.22
H11 2.02 -1.83 0.40
H12 0.05 -1.24 0.71

Positions:
C1 0.76 -1.38 -0.58
O2 1.11 -0.36 -1.51
C3 1.05 0.01 -0.19
C4 -0.06 0.99 0.19
C5 -1.36 0.53 0.63
O6 -0.54 1.07 1.55
H7 -0.25 -1.73 -0.70
H8 1.47 -2.10 -0.42
H9 1.89 0.24 0.39
H10 0.02 1.95 -0.28
H11 -2.30 1.26 0.39
H12 -1.64 -0.48 0.54

Bond to hydrogen, length, relaxed length, force on H away from its neighbour:
C1–H7 1.08 1.08 0.01
C1–H8 1.02 1.08 2.08
C3–H9 1.05 1.08 1.64
C4–H10 1.07 1.08 0.45
C5–H11 1.21 1.07 -2.74
C5–H12 1.05 1.08 1.12

## C=C[C@H](S/C=C/[S@](C)=O)c1ccc(Cl)cc1

Energy above the relaxed shape: 2.07 eV

Forces:
C1 -8.61 -4.97 2.71
C2 9.70 7.06 -4.38
C3 -2.09 -0.52 2.69
S4 1.04 0.43 -0.58
C5 -0.82 -1.72 -1.51
C6 -3.44 -0.06 3.53
S7 2.93 0.59 -1.50
C8 -2.55 1.28 0.20
O9 -1.40 0.51 0.82
C10 3.22 -1.21 -0.93
C11 -1.21 -2.41 0.09
C12 -1.82 4.62 0.32
C13 -0.78 -2.99 -1.05
Cl14 0.59 0.85 0.48
C15 1.69 -1.64 -0.11
C16 1.54 1.69 1.38
H17 1.21 -0.54 0.66
H18 -0.32 0.39 -0.33
H19 -1.26 -0.31 0.04
H20 0.16 -0.17 -0.15
H21 1.15 0.13 -0.51
H22 1.85 0.10 -1.41
H23 -0.06 -0.39 0.21
H24 0.97 -2.16 -0.26
H25 1.01 1.06 0.14
H26 -0.12 0.25 -0.19
H27 0.69 -0.52 0.15
H28 -0.26 0.55 0.02
H29 -3.00 0.09 -0.56

Positions:
C1 -0.98 -1.60 2.07
C2 -0.03 -0.96 1.68
C3 -0.07 0.29 0.65
S4 0.69 -0.06 -0.90
C5 -0.21 -1.42 -1.40
C6 0.10 -2.17 -2.51
S7 -1.06 -3.60 -2.76
C8 -1.50 -3.03 -4.43
O9 -2.17 -3.45 -1.85
C10 0.47 1.57 1.26
C11 1.91 1.65 1.47
C12 2.50 2.67 2.09
C13 1.67 3.91 2.33
Cl14 2.38 5.30 2.93
C15 0.30 3.88 2.02
C16 -0.25 2.68 1.48
H17 -2.02 -1.34 1.69
H18 -0.86 -2.44 2.76
H19 1.05 -1.10 1.95
H20 -1.14 0.49 0.48
H21 -1.17 -1.66 -0.85
H22 0.92 -2.01 -3.11
H23 -0.64 -2.88 -5.08
H24 -2.05 -1.98 -4.30
H25 -2.25 -3.80 -4.80
H26 2.50 0.75 1.28
H27 3.54 2.84 2.26
H28 -0.33 4.71 2.24
H29 -1.25 2.62 1.35

Bond to hydrogen, length, relaxed length, force on H away from its neighbour:
C1–H17 1.14 1.08 -1.45
C1–H18 1.09 1.09 -0.54
C2–H19 1.12 1.08 -1.16
C3–H20 1.10 1.08 -0.16
C5–H21 1.13 1.08 -1.25
C6–H22 1.03 1.08 2.31
C8–H23 1.09 1.09 -0.23
C8–H24 1.19 1.08 -2.38
C8–H25 1.14 1.08 -1.43
C11–H26 1.09 1.08 -0.24
C12–H27 1.07 1.08 0.61
C15–H28 1.06 1.08 0.59
C16–H29 1.01 1.08 3.04